Computed geometry (gas phase, Å, at the energy minimum):

CSc1ccc(C(C)C)cn1, C9H13NS

24
C9H13NS
C -1.276 -4.203 -1.272
S -1.861 -3.404 0.226
C -1.022 -1.862 0.124
C -1.239 -0.934 1.153
C -0.585 0.278 1.093
C 0.272 0.556 0.022
C 1.014 1.863 -0.095
C 0.048 3.038 -0.237
C 1.955 2.076 1.089
C 0.406 -0.437 -0.936
N -0.219 -1.624 -0.904
H -0.194 -4.294 -1.257
H -1.581 -3.640 -2.148
H -1.736 -5.188 -1.280
H -1.904 -1.177 1.971
H -0.738 1.009 1.877
H 1.619 1.808 -1.004
H -0.578 3.132 0.651
H -0.607 2.907 -1.097
H 0.596 3.972 -0.359
H 2.512 3.006 0.973
H 2.666 1.256 1.179
H 1.394 2.138 2.022
H 1.058 -0.278 -1.788

Rotational constants (GHz): 2.812, 0.447, 0.421

COC(=O)CC[C@H](Cl)CO, C6H11ClO3

21
C6H11ClO3
C -1.427 3.063 0.022
O -0.585 2.184 0.780
C -0.663 0.896 0.440
O -1.401 0.493 -0.431
C 0.251 0.055 1.290
C 0.222 -1.434 0.971
C 1.169 -1.891 -0.129
Cl 2.872 -1.568 0.353
C 0.947 -1.258 -1.495
O -0.328 -1.581 -1.994
H -1.275 4.047 0.449
H -2.466 2.759 0.110
H -1.137 3.048 -1.025
H 1.260 0.461 1.206
H -0.050 0.229 2.323
H -0.787 -1.732 0.681
H 0.474 -1.989 1.873
H 1.095 -2.971 -0.231
H 1.684 -1.657 -2.188
H 1.101 -0.176 -1.435
H -0.953 -0.978 -1.572

Rotational constants (GHz): 1.761, 0.648, 0.547

C=C[C@H]1CNC[C@H](N(C)C)C[C@H]1[C@H](O)c1ccc2ccccc2c1, C21H28N2O

52
C21H28N2O
C -1.713 0.235 2.625
C -0.646 -0.396 2.133
C 0.247 0.173 1.072
C 1.665 0.480 1.594
N 2.494 -0.609 2.072
C 2.741 -1.693 1.132
C 1.568 -2.669 0.944
N 1.972 -4.021 0.531
C 2.852 -4.037 -0.626
C 2.557 -4.786 1.615
C 0.457 -2.185 0.000
C 0.291 -0.677 -0.212
C -0.964 -0.450 -1.065
O -0.773 -1.192 -2.271
C -1.223 1.001 -1.376
C -0.294 1.733 -2.160
C -0.495 3.061 -2.421
C -1.638 3.737 -1.920
C -1.866 5.113 -2.166
C -2.981 5.736 -1.667
C -3.920 5.010 -0.902
C -3.724 3.676 -0.651
C -2.580 3.008 -1.151
C -2.343 1.633 -0.899
H -2.319 -0.202 3.406
H -2.002 1.212 2.256
H -0.394 -1.375 2.529
H -0.162 1.152 0.803
H 2.208 0.974 0.782
H 1.579 1.204 2.406
H 2.128 -0.979 2.939
H 3.047 -1.252 0.181
H 3.599 -2.257 1.503
H 1.138 -2.801 1.942
H 3.861 -3.659 -0.407
H 2.950 -5.062 -0.983
H 2.431 -3.440 -1.432
H 3.519 -4.387 1.972
H 1.866 -4.820 2.456
H 2.732 -5.807 1.276
H 0.617 -2.632 -0.978
H -0.490 -2.600 0.356
H 1.133 -0.312 -0.810
H -1.827 -0.845 -0.517
H -1.508 -0.993 -2.855
H 0.575 1.224 -2.555
H 0.219 3.617 -3.015
H -1.143 5.665 -2.753
H -3.145 6.788 -1.856
H -4.795 5.512 -0.513
H -4.442 3.116 -0.065
H -3.060 1.080 -0.302

Rotational constants (GHz): 0.568, 0.113, 0.108

C=C[C@H]1CNC[C@H](N(C)C)C[C@@H]1[C@H](O)c1ccc2ccccc2c1, C21H28N2O

52
C21H28N2O
C 2.544 -3.833 -2.193
C 1.542 -2.959 -2.103
C 1.726 -1.474 -1.972
C 1.361 -0.760 -3.291
N 0.099 -1.104 -3.925
C -1.109 -0.576 -3.318
C -1.326 -0.889 -1.834
N -2.720 -0.600 -1.472
C -3.032 0.818 -1.416
C -3.105 -1.242 -0.230
C -0.295 -0.174 -0.949
C 1.011 -0.932 -0.705
C 1.972 -0.037 0.087
O 3.118 -0.828 0.397
C 1.348 0.508 1.345
C 1.018 -0.386 2.397
C 0.405 0.070 3.533
C 0.089 1.445 3.687
C -0.554 1.942 4.847
C -0.844 3.277 4.967
C -0.502 4.175 3.933
C 0.121 3.720 2.799
C 0.430 2.346 2.647
C 1.066 1.843 1.483
H 2.359 -4.893 -2.289
H 3.575 -3.506 -2.163
H 0.523 -3.334 -2.118
H 2.796 -1.310 -1.828
H 2.154 -0.993 -4.004
H 1.379 0.323 -3.145
H 0.031 -2.105 -4.042
H -1.963 -0.961 -3.875
H -1.094 0.509 -3.455
H -1.218 -1.971 -1.705
H -2.761 1.306 -2.349
H -2.530 1.341 -0.588
H -4.106 0.935 -1.278
H -4.173 -1.098 -0.070
H -2.579 -0.845 0.652
H -2.910 -2.312 -0.293
H -0.743 0.024 0.026
H -0.076 0.809 -1.379
H 0.788 -1.786 -0.057
H 2.262 0.806 -0.554
H 3.693 -0.302 0.957
H 1.265 -1.433 2.290
H 0.153 -0.615 4.332
H -0.813 1.249 5.637
H -1.338 3.646 5.854
H -0.736 5.225 4.038
H 0.383 4.405 2.003
H 1.318 2.535 0.687

Rotational constants (GHz): 0.377, 0.146, 0.122

NC(=O)c1cc(OC(F)(F)F)n[nH]1, C5H4F3N3O2

17
C5H4F3N3O2
N -1.654 2.085 -1.404
C -0.534 1.509 -1.894
O -0.055 1.779 -2.981
C 0.118 0.508 -1.022
C -0.144 -0.023 0.229
C 0.910 -0.931 0.412
O 1.199 -1.763 1.462
C 0.372 -1.739 2.526
F 0.313 -0.536 3.098
F 0.833 -2.602 3.406
F -0.877 -2.081 2.207
N 1.749 -0.973 -0.607
N 1.239 -0.084 -1.467
H -2.051 1.810 -0.527
H -2.140 2.744 -1.983
H -0.953 0.204 0.897
H 1.678 0.094 -2.354

Rotational constants (GHz): 2.026, 0.407, 0.360

[O-]/[O+]=C/F, CHFO2

5
CHFO2
O -0.791 1.362 0.867
O -0.835 0.084 0.288
C 0.233 -0.290 -0.204
F 0.260 -1.464 -0.759
H 1.133 0.308 -0.192

Rotational constants (GHz): 68.849, 4.683, 4.385